Computed bond lengths and angles (isolated molecules, atoms numbered as in the SMILES, hydrogens last):

CO[C@H]1C[C@H]([Si](C)(C)C)[C@](NC(C)=O)(C(=O)Oc2nnno2)N1:

bond	length (Å)
C1-O2	1.411
O2-C3	1.413
C3-C4	1.522
C4-C5	1.535
C5-Si6	1.899
Si6-C7	1.865
Si6-C8	1.868
Si6-C9	1.868
C5-C10	1.542
C10-N11	1.443
N11-C12	1.356
C12-C13	1.503
C12=O14	1.222
C10-C15	1.538
C15=O16	1.188
C15-O17	1.398
O17-C18	1.335
C18:N19	1.292
N19:N20	1.374
N20:N21	1.251
N21:O22	1.425
C10-N23	1.442
N23-C3	1.448
O22:C18	1.317

angle	value (degrees)
C1-O2-C3	112.4
O2-C3-C4	107.0
O2-C3-N23	112.2
C4-C3-N23	105.0
C3-C4-C5	103.1
C4-C5-Si6	115.2
C4-C5-C10	101.6
Si6-C5-C10	122.4
C5-Si6-C7	112.3
C5-Si6-C8	104.6
C5-Si6-C9	109.8
C7-Si6-C8	109.2
C7-Si6-C9	111.0
C8-Si6-C9	109.8

CO[C@H]1C[C@@H]([Si](C)(C)C)[C@@](NC(C)=O)(C(=O)Oc2nnno2)N1:

bond	length (Å)
C1-O2	1.413
O2-C3	1.404
C3-C4	1.534
C4-C5	1.531
C5-Si6	1.892
Si6-C7	1.870
Si6-C8	1.866
Si6-C9	1.868
C5-C10	1.550
C10-N11	1.443
N11-C12	1.360
C12-C13	1.507
C12=O14	1.221
C10-C15	1.526
C15=O16	1.190
C15-O17	1.382
O17-C18	1.328
C18:N19	1.294
N19:N20	1.374
N20:N21	1.249
N21:O22	1.430
C10-N23	1.466
N23-C3	1.465
O22:C18	1.318

angle	value (degrees)
C1-O2-C3	112.4
O2-C3-C4	107.7
O2-C3-N23	112.8
C4-C3-N23	107.3
C3-C4-C5	105.4
C4-C5-Si6	116.2
C4-C5-C10	103.0
Si6-C5-C10	120.7
C5-Si6-C7	112.7
C5-Si6-C8	106.1
C5-Si6-C9	108.9
C7-Si6-C8	109.4
C7-Si6-C9	109.3
C8-Si6-C9	110.4

CO[C@H]1C[C@]1(C[C@H]1CC[C@H]2CCN[C@@H]2C1)OC(F)(F)F:

bond	length (Å)
C1-O2	1.418
O2-C3	1.385
C3-C4	1.492
C4-C5	1.502
C5-C6	1.504
C6-C7	1.528
C7-C8	1.530
C8-C9	1.544
C9-C10	1.525
C10-C11	1.530
C11-C12	1.548
C12-N13	1.474
N13-C14	1.457
C14-C15	1.523
C5-O16	1.431
O16-C17	1.340
C17-F18	1.323
C17-F19	1.337
C17-F20	1.339
C5-C3	1.507
C15-C7	1.543
C14-C10	1.517

angle	value (degrees)
C1-O2-C3	111.4
O2-C3-C4	116.9
O2-C3-C5	119.4
C4-C3-C5	60.1
C3-C4-C5	60.4
C4-C5-C6	120.7
C4-C5-O16	111.3
C4-C5-C3	59.4
C6-C5-O16	116.4
C6-C5-C3	121.7
O16-C5-C3	114.9
C5-C6-C7	115.3
C6-C7-C8	113.5
C6-C7-C15	108.9

CO[C@H]1C[C@]1(F)Cl:

bond	length (Å)
C1-O2	1.421
O2-C3	1.378
C3-C4	1.512
C4-C5	1.487
C5-F6	1.350
C5-Cl7	1.741
C5-C3	1.496

angle	value (degrees)
C1-O2-C3	111.4
O2-C3-C4	115.9
O2-C3-C5	118.3
C4-C3-C5	59.2
C3-C4-C5	59.8
C4-C5-F6	117.6
C4-C5-Cl7	120.3
C4-C5-C3	60.9
F6-C5-Cl7	111.7
F6-C5-C3	117.8
Cl7-C5-C3	120.0

CO[C@H]1C[C@@]1(F)Cl:

bond	length (Å)
C1-O2	1.420
O2-C3	1.377
C3-C4	1.511
C4-C5	1.488
C5-F6	1.355
C5-Cl7	1.735
C5-C3	1.495

angle	value (degrees)
C1-O2-C3	111.5
O2-C3-C4	116.4
O2-C3-C5	120.2
C4-C3-C5	59.3
C3-C4-C5	59.8
C4-C5-F6	117.1
C4-C5-Cl7	120.6
C4-C5-C3	60.9
F6-C5-Cl7	111.8
F6-C5-C3	117.0
Cl7-C5-C3	120.9